Bond lengths and angles, computed (gas phase, atoms numbered as in the SMILES, hydrogens last)

**O=CC[C@H](C1CCCC1)[C@H]1CC[C@@H](F)[C@H](S(=O)(=O)c2ncns2)C1**

bond: length (Å)
O1=C2: 1.206
C2-C3: 1.506
C3-C4: 1.530
C4-C5: 1.530
C5-C6: 1.537
C6-C7: 1.547
C7-C8: 1.540
C8-C9: 1.526
C4-C10: 1.536
C10-C11: 1.528
C11-C12: 1.525
C12-C13: 1.512
C13-F14: 1.401
C13-C15: 1.530
C15-S16: 1.791
S16=O17: 1.434
S16=O18: 1.428
S16-C19: 1.774
C19:N20: 1.308
N20:C21: 1.363
C21:N22: 1.317
N22:S23: 1.640
C15-C24: 1.532
C9-C5: 1.531
C24-C10: 1.529
S23:C19: 1.704

angle: value (degrees)
O1-C2-C3: 125.2
C2-C3-C4: 115.0
C3-C4-C5: 110.6
C3-C4-C10: 112.9
C5-C4-C10: 112.2
C4-C5-C6: 114.4
C4-C5-C9: 114.9
C6-C5-C9: 102.8
C5-C6-C7: 106.0
C6-C7-C8: 105.7
C7-C8-C9: 104.2
C8-C9-C5: 102.9
C4-C10-C11: 112.9
C4-C10-C24: 112.7

**CC(=O)[C@H]1CCC[C@](Cl)(S(N)(=O)=O)[C@H]1C#N**

bond: length (Å)
C1-C2: 1.505
C2=O3: 1.211
C2-C4: 1.523
C4-C5: 1.529
C5-C6: 1.526
C6-C7: 1.528
C7-C8: 1.527
C8-Cl9: 1.789
C8-S10: 1.824
S10-N11: 1.632
S10=O12: 1.423
S10=O13: 1.431
C8-C14: 1.543
C14-C15: 1.470
C15#N16: 1.156
C14-C4: 1.542

angle: value (degrees)
C1-C2-O3: 121.8
C1-C2-C4: 117.3
O3-C2-C4: 120.8
C2-C4-C5: 115.1
C2-C4-C14: 109.8
C5-C4-C14: 111.1
C4-C5-C6: 110.4
C5-C6-C7: 111.6
C6-C7-C8: 112.8
C7-C8-Cl9: 108.8
C7-C8-S10: 110.1
C7-C8-C14: 112.0
Cl9-C8-S10: 104.2
Cl9-C8-C14: 109.4

**CC(=O)[C@H]1CCC[C@@](Cl)(S(N)(=O)=O)[C@@H]1C#N**

bond: length (Å)
C1-C2: 1.501
C2=O3: 1.210
C2-C4: 1.524
C4-C5: 1.533
C5-C6: 1.522
C6-C7: 1.523
C7-C8: 1.527
C8-Cl9: 1.788
C8-S10: 1.834
S10-N11: 1.615
S10=O12: 1.426
S10=O13: 1.422
C8-C14: 1.538
C14-C15: 1.466
C15#N16: 1.156
C14-C4: 1.536

angle: value (degrees)
C1-C2-O3: 122.9
C1-C2-C4: 116.7
O3-C2-C4: 120.4
C2-C4-C5: 108.3
C2-C4-C14: 109.9
C5-C4-C14: 110.0
C4-C5-C6: 111.4
C5-C6-C7: 111.2
C6-C7-C8: 111.9
C7-C8-Cl9: 110.0
C7-C8-S10: 107.1
C7-C8-C14: 110.2
Cl9-C8-S10: 107.5
Cl9-C8-C14: 110.7

**CP(C)C1(OC(=O)N2[C@H](C#N)CC[C@H]3N[C@H]32)CCC1**

bond: length (Å)
C1-P2: 1.834
P2-C3: 1.835
P2-C4: 1.853
C4-O5: 1.445
O5-C6: 1.345
C6=O7: 1.209
C6-N8: 1.371
N8-C9: 1.452
C9-C10: 1.480
C10#N11: 1.157
C9-C12: 1.530
C12-C13: 1.521
C13-C14: 1.505
C14-N15: 1.475
N15-C16: 1.466
C4-C17: 1.545
C17-C18: 1.548
C18-C19: 1.547
C19-C4: 1.543
C16-N8: 1.428
C16-C14: 1.474

angle: value (degrees)
C1-P2-C3: 100.0
C1-P2-C4: 100.2
C3-P2-C4: 100.2
P2-C4-O5: 108.0
P2-C4-C17: 109.8
P2-C4-C19: 110.3
O5-C4-C17: 119.2
O5-C4-C19: 118.7
C17-C4-C19: 89.7
C4-O5-C6: 119.7
O5-C6-O7: 126.3
O5-C6-N8: 110.5
O7-C6-N8: 123.2
C6-N8-C9: 122.7

**[N-]=[N+]=CC(=O)Cc1ccco1**

bond: length (Å)
N1=N2: 1.125
N2=C3: 1.314
C3-C4: 1.448
C4=O5: 1.218
C4-C6: 1.527
C6-C7: 1.481
C7:C8: 1.357
C8:C9: 1.433
C9:C10: 1.354
C10:O11: 1.360
O11:C7: 1.364

angle: value (degrees)
N1-N2-C3: 176.1
N2-C3-C4: 115.7
C3-C4-O5: 123.0
C3-C4-C6: 116.4
O5-C4-C6: 120.6
C4-C6-C7: 115.6
C6-C7-C8: 133.7
C6-C7-O11: 116.3
C8-C7-O11: 110.0
C7-C8-C9: 106.5
C8-C9-C10: 105.9
C9-C10-O11: 110.6
C10-O11-C7: 107.0